Reaction energies, calculated (gas phase, 298.15 K, from a machine-learned potential, ±2 kJ/mol):

| reaction | type | heat of reaction (kJ/mol) | ΔG (kJ/mol) |
| --- | --- | --- | --- |
| CC(F)(F)F + COCF ⇌ FCOCC(F)(F)F + methane, C | reverse of the exchange of groups with methane | 3.6 | 9.3 |
| FCOC(Cl)C(F)(F)F + hydrogen chloride, Cl ⇌ FCOCC(F)(F)F + chlorine, ClCl | reverse of the chlorination of a saturated carbon | 114.8 | 111.4 |
| FC(Cl)OCC(F)(F)F + hydrogen chloride, Cl ⇌ FCOCC(F)(F)F + chlorine, ClCl | reverse of the chlorination of a saturated carbon | 128.9 | 125.3 |
| CCOCF + fluoroform, FC(F)F ⇌ FCOCC(F)(F)F + methane, C | reverse of the exchange of groups with methane | -18.0 | -10.6 |